**Vibrations (calculated, gas phase, harmonic)**

**N/C=C\c1cccc(CCl)c1, C9H10ClN**

Vibrational wavenumbers, cm⁻¹: 23, 64, 91, 148, 175, 258, 293, 346, 396, 435, 476, 487, 551, 614, 649, 694, 714, 728, 744, 773, 824, 909, 925, 941, 960, 974, 994, 1016, 1062, 1110, 1169, 1177, 1189, 1195, 1263, 1296, 1317, 1337, 1349, 1454, 1474, 1496, 1525, 1631, 1652, 1658, 1709, 3097, 3162, 3175, 3176, 3179, 3182, 3198, 3201, 3554, 3670
Zero-point energy: 107.0 kcal/mol
Entropy at 298.15 K (vibrations below 60 cm^-1 counted as 60): 425.3 J/(mol K)
Rotational constants (GHz): 1.257, 0.658, 0.458

**Cc1ccc(C[C@@H](CF)N=O)cc1, C10H12FNO**

Vibrational wavenumbers, cm⁻¹: 20, 36, 48, 66, 78, 135, 180, 214, 233, 303, 329, 384, 395, 414, 480, 538, 608, 651, 671, 721, 782, 791, 836, 856, 863, 893, 944, 964, 987, 1008, 1019, 1041, 1065, 1086, 1130, 1149, 1203, 1214, 1228, 1237, 1247, 1295, 1325, 1338, 1349, 1380, 1418, 1419, 1445, 1491, 1497, 1502, 1506, 1556, 1603, 1623, 1666, 3030, 3040, 3068, 3076, 3106, 3120, 3128, 3135, 3160, 3168, 3180, 3185
Zero-point energy: 127.0 kcal/mol
Entropy at 298.15 K (vibrations below 60 cm^-1 counted as 60): 478.1 J/(mol K)
Rotational constants (GHz): 1.877, 0.396, 0.358

**C#C[C@@H]1O[C@H]1S(C)(=O)=O, C5H6O3S**

Vibrational wavenumbers, cm⁻¹: 62, 96, 136, 189, 218, 223, 282, 333, 391, 460, 506, 526, 554, 659, 686, 753, 812, 832, 921, 974, 990, 1005, 1101, 1134, 1184, 1240, 1308, 1352, 1388, 1437, 1460, 1464, 2189, 3063, 3165, 3170, 3179, 3179, 3461
Zero-point energy: 65.9 kcal/mol
Entropy at 298.15 K (vibrations below 60 cm^-1 counted as 60): 399.5 J/(mol K)
Rotational constants (GHz): 3.364, 0.837, 0.797